Computed positions (bohr) and forces (hartree/bohr, ±0.00018), distorted molecules. Atoms in the order of the SMILES, hydrogens last

**C[C@@H](C#N)C(F)(F)F**

Energy above the relaxed shape: 0.1120 hartree

atom x y z Fx Fy Fz
C1 2.432 -1.276 0.284 -0.2228 -0.1029 -0.0938
C2 0.079 0.646 0.524 0.1337 0.0013 0.1027
C3 0.677 3.117 -0.556 -0.0187 -0.0427 0.0063
N4 0.932 4.928 -1.693 0.0095 0.0347 -0.0157
C5 -2.277 -0.384 -0.129 -0.0518 -0.0105 0.1428
F6 -2.581 -0.864 -2.264 0.0014 -0.0839 -0.2147
F7 -2.949 -2.652 1.320 0.0191 0.0490 -0.0191
F8 -4.001 1.347 0.199 -0.0436 0.0355 0.0540
H9 2.337 -1.809 -1.793 0.0067 0.0112 0.0118
H10 4.063 -0.710 0.446 0.1665 0.0638 0.0400
H11 1.816 -3.284 0.869 0.0177 0.0390 0.0153
H12 0.215 0.860 2.686 -0.0180 0.0057 -0.0295

**C=C[C@@H](N/C=C/C(C)C)c1ccc(Cl)cc1**

Energy above the relaxed shape: 0.0191 hartree

atom x y z Fx Fy Fz
C1 4.604 3.760 -5.423 -0.0261 -0.0082 0.0218
C2 2.466 3.937 -4.101 -0.0167 0.0388 -0.0096
C3 1.663 2.203 -2.056 0.0115 -0.0335 -0.0044
N4 1.504 3.465 0.300 0.0206 0.0551 0.0141
C5 1.489 2.185 2.578 -0.0103 -0.0234 -0.0078
C6 1.049 -0.297 2.825 -0.0057 -0.0171 0.0072
C7 0.773 -1.576 5.397 0.0260 -0.0167 -0.0283
C8 -1.880 -2.637 5.730 0.0272 0.0028 0.0577
C9 2.795 -3.756 5.618 0.0055 0.0212 -0.0105
C10 -0.811 0.933 -2.772 0.0092 -0.0106 -0.0043
C11 -3.085 1.721 -1.783 -0.0176 0.0098 0.0001
C12 -5.391 0.641 -2.529 0.0274 -0.0088 -0.0028
C13 -5.272 -1.348 -4.218 -0.0176 0.0001 -0.0056
Cl14 -8.060 -2.809 -5.223 0.0030 0.0024 0.0026
C15 -3.020 -2.190 -5.230 0.0061 -0.0171 -0.0085
C16 -0.786 -1.102 -4.474 0.0291 0.0019 -0.0035
H17 5.859 2.257 -5.113 0.0162 -0.0186 0.0048
H18 5.056 5.042 -6.831 0.0069 0.0235 -0.0244
H19 1.118 5.574 -4.458 0.0185 -0.0222 0.0032
H20 3.144 0.708 -1.929 -0.0074 0.0013 -0.0019
H21 2.727 5.006 0.409 -0.0178 -0.0188 -0.0055
H22 1.638 3.353 4.231 0.0031 0.0049 0.0035
H23 0.714 -1.567 1.188 0.0043 0.0130 0.0099
H24 1.297 -0.210 6.801 -0.0047 0.0087 0.0116
H25 -2.209 -4.043 4.387 -0.0110 -0.0195 -0.0247
H26 -1.949 -3.569 7.657 -0.0024 0.0077 -0.0202
H27 -3.243 -1.161 5.751 -0.0142 0.0093 -0.0061
H28 4.776 -3.011 5.367 -0.0214 -0.0053 0.0037
H29 2.512 -5.180 4.143 -0.0020 0.0014 0.0027
H30 2.651 -4.642 7.454 0.0005 -0.0042 0.0043
H31 -3.120 3.280 -0.460 0.0020 -0.0011 0.0009
H32 -7.137 1.247 -1.767 -0.0132 0.0053 0.0053
H33 -2.977 -3.767 -6.557 -0.0036 0.0057 0.0046
H34 1.071 -1.855 -5.232 -0.0255 0.0122 0.0099

**CC(=O)O[C@@H](CC=O)CCCO**

Energy above the relaxed shape: 0.3600 hartree

atom x y z Fx Fy Fz
C1 -5.656 -2.053 -0.896 -0.0594 -0.0496 0.0946
C2 -3.238 -0.815 -1.121 -0.0666 -0.0109 0.1002
O3 -2.677 -0.072 -3.068 0.0742 0.0452 -0.0930
O4 -2.272 -0.305 1.350 0.0141 0.0115 -0.0678
C5 0.025 1.090 1.115 0.1115 -0.0061 0.0354
C6 0.353 2.713 3.758 -0.1401 0.0052 -0.1382
C7 -1.940 4.558 2.962 0.0502 0.1352 0.1058
O8 -1.585 7.131 3.747 -0.0308 -0.1472 -0.0591
C9 2.353 -0.854 1.449 0.0499 0.0508 -0.0899
C10 3.236 -2.501 -0.908 -0.1498 0.0049 -0.0223
C11 4.135 -1.548 -3.504 0.0707 0.3308 0.2922
O12 2.826 1.173 -4.014 -0.0541 -0.1181 -0.0319
H13 -6.910 -0.934 0.896 0.0289 -0.0255 -0.0656
H14 -5.204 -3.765 0.475 -0.0141 0.0200 -0.0352
H15 -6.687 -2.663 -2.724 0.0193 0.0178 0.0376
H16 0.775 2.343 -0.724 -0.0447 -0.0334 0.0440
H17 0.003 1.606 5.260 -0.0124 -0.0366 0.0528
H18 1.942 3.658 3.637 0.0779 0.0480 0.0028
H19 -3.827 3.881 2.289 0.0206 0.0092 0.0002
H20 4.233 0.159 1.543 -0.0240 0.0128 0.0153
H21 2.249 -1.894 3.079 -0.0107 -0.0319 0.0366
H22 1.171 -3.448 -1.426 0.0469 0.0048 0.0097
H23 4.382 -3.907 -0.270 0.0335 -0.0431 0.0160
H24 4.084 -2.857 -4.454 -0.0089 -0.2278 -0.2088
H25 6.391 -0.916 -2.537 -0.0577 -0.0142 -0.0549
H26 0.915 0.319 -4.546 0.0756 0.0481 0.0233

**CP(C)c1cccc(OP(=O)(O)O)c1**

Energy above the relaxed shape: 0.3306 hartree

atom x y z Fx Fy Fz
C1 5.225 -1.499 -1.493 -0.1621 0.2547 -0.1050
P2 4.965 0.997 0.617 -0.0281 0.0430 0.0426
C3 5.921 -0.729 3.380 0.0037 0.0475 0.1017
C4 1.397 1.167 1.456 0.0885 0.0046 -0.0137
C5 0.519 2.655 3.293 -0.0644 0.0210 0.0234
C6 -2.085 2.985 3.742 0.0572 -0.1002 -0.0944
C7 -3.591 1.449 2.191 -0.0909 0.0173 0.0264
C8 -2.774 -0.235 0.375 0.1225 0.1241 0.1061
O9 -4.108 -1.385 -1.144 -0.1007 -0.0884 0.0548
P10 -4.663 -1.056 -3.745 -0.0561 -0.1295 -0.1944
O11 -2.700 -1.717 -5.416 0.0879 -0.0074 -0.0405
O12 -6.874 -3.255 -4.642 -0.0485 0.2407 0.2077
O13 -5.772 1.375 -4.508 -0.0944 0.0295 0.0859
C14 -0.192 0.045 -0.075 -0.0363 -0.0750 -0.0431
H15 6.854 -1.819 -1.591 0.2527 -0.0366 -0.0357
H16 4.213 -0.664 -3.315 0.0324 -0.0268 0.0282
H17 4.527 -2.938 -1.062 -0.1254 -0.2222 0.0702
H18 4.665 -2.255 4.041 0.0143 -0.0047 -0.0129
H19 8.015 -0.943 3.567 -0.0198 -0.0113 -0.0073
H20 5.619 0.715 5.523 0.0070 -0.0336 -0.0667
H21 1.529 4.122 3.922 0.0533 0.0424 0.0385
H22 -2.701 4.185 5.000 -0.0373 0.0620 0.0609
H23 -5.748 1.791 2.327 0.0346 -0.0119 0.0000
H24 -6.617 -4.438 -5.595 0.0636 -0.1783 -0.1491
H25 -5.107 2.338 -5.700 0.0420 0.0484 -0.0695
H26 0.517 -0.998 -1.635 0.0043 -0.0093 -0.0143